# Calculated isomers (gas phase, 298.15 K)

## C16H17ClN2O3 (±0.9 kcal/mol)

| isomer | enthalpy above the lowest of these (kcal/mol) |
| --- | --- |
| C#Cc1ccc(Cl)c(NC(=O)[C@H]2CCC[C@@H]2[N+](=O)[O-])c1CC | 89.5 |
| C=COC(=O)c1ccc(N(C)CN(C)c2ccco2)c(Cl)c1 | 51.6 |
| O=C(O)c1cc(Cc2cnc[nH]2)c(Cl)cc1OC1CCCC1 | 0.0 |

## C11H12N2O3 (±0.3 kcal/mol)

| isomer | enthalpy above the lowest of these (kcal/mol) |
| --- | --- |
| CC(=O)N/C=C\Cc1ccc([N+](=O)[O-])cc1 | 0.1 |
| CC(=O)N/C=C/Cc1ccc([N+](=O)[O-])cc1 | 0.0 |

## C4H7N3 (±0.17 kcal/mol)

| isomer | enthalpy above the lowest of these (kcal/mol) |
| --- | --- |
| N#CC/C=N\CN | 3.4 |
| N#CC/C=N/CN | 0.0 |